Reaction enthalpies from bond strengths (computed, gas phase, 298.15 K, bond dissociation enthalpies in kcal/mol, from a machine-learned potential, ±0.6 kcal/mol)

N#CCNc1cccc(F)c1 + chlorine, ClCl → hydrogen chloride, Cl + N#CC(Cl)Nc1cccc(F)c1
Broken: H-C in N#CCNc1cccc(F)c1 81.8, Cl-Cl in chlorine, ClCl 57.8
Formed: H-Cl in hydrogen chloride, Cl 103.0, C-Cl in N#CC(Cl)Nc1cccc(F)c1 63.6
ΔH = 139.6 - 166.6 = -27.0 kcal/mol

N#Cc1cccc(NCCc2ccccc2)c1 + water, O → N#Cc1cccc(NCCO)c1 + benzene, c1ccccc1
Broken: C-C in N#Cc1cccc(NCCc2ccccc2)c1 104.5, O-H in water, O 118.6
Formed: C-O in N#Cc1cccc(NCCO)c1 95.7, C-H in benzene, c1ccccc1 112.6
ΔH = 223.1 - 208.3 = 14.8 kcal/mol

N#Cc1cccc(NCc2ccccc2)c1 + hydrogen fluoride, F → fluoromethylbenzene, FCc1ccccc1 + N#Cc1cccc(N)c1
Broken: C-N in N#Cc1cccc(NCc2ccccc2)c1 63.3, F-H in hydrogen fluoride, F 136.3
Formed: C-F in fluoromethylbenzene, FCc1ccccc1 98.9, N-H in N#Cc1cccc(N)c1 92.9
ΔH = 199.6 - 191.8 = 7.8 kcal/mol

NC(=O)CNc1cccc(Br)c1 + hydrogen fluoride, F → NC(=O)CF + Nc1cccc(Br)c1
Broken: C-N in NC(=O)CNc1cccc(Br)c1 72.2, F-H in hydrogen fluoride, F 136.3
Formed: C-F in NC(=O)CF 108.8, N-H in Nc1cccc(Br)c1 91.8
ΔH = 208.5 - 200.6 = 7.9 kcal/mol